Tautomeric equilibria (computed, gas phase, 298.15 K, from a machine-learned potential, ±3 kJ/mol)

tautomer A: tautomer B | ΔH (A to B) (kJ/mol) | ΔG (A to B) (kJ/mol) | B at equilibrium (%)
- CS(=O)(=O)CC=Cc1cccc(S)c1: CS(=O)(=O)CC=CC1=CC=CC(=S)C1 | 92.5 | 93.0 | <1